# Reaction thermochemistry, calculated (isolated molecules, 298.15 K, ±3 kJ/mol)

reaction: type | reaction enthalpy (kJ/mol) | ΔG (kJ/mol)
- C#CCNC(=O)CSC + O = C#CCN + CSCC(=O)O: hydrolysis of the C(=O)-N bond | 30.9 | 24.1
- C#CCNC(=O)CSC + ClCl = C#CC(Cl)NC(=O)CSC + Cl: chlorination of a saturated carbon | -117.7 | -114.6
- C=C(C)CC(=O)NCN + O = C=C(C)CC(=O)O + NCN: hydrolysis of the C(=O)-N bond | 32.4 | 28.3
- C=C(C)CC(=O)NCN + [H][H] = CC(C)CC(=O)NCN: hydrogenation of the C=C bond | -117.3 | -80.7
- C=C(C)CNC(C)=O + BrBr = CC(=O)NCC(C)(Br)CBr: addition of bromine to the C=C bond | -127.1 | -76.2
- C=C(C)CNC(C)=O + O = CC(=O)NCC(C)(C)O: addition of water to the C=C bond | -64.7 | -12.6
- C=CCC(=O)NCC + BrBr = CCNC(=O)CC(Br)CBr: addition of bromine to the C=C bond | -127.1 | -76.0
- C=CCC(=O)NCC + C=CC=C = CCNC(=O)CC1CC=CCC1: Diels-Alder reaction with 1,3-butadiene | -170.7 | -107.6
- C=CCC(=O)NCCC + Br = CCCNC(=O)CCCBr: addition of hydrogen bromide to the C=C bond | -78.5 | -30.2
- C=CCC(=O)NCCC + Cl = CCCNC(=O)CCCCl: addition of hydrogen chloride to the C=C bond | -70.0 | -21.4
- C=CCC(=O)NCCN + C=CC=C = NCCNC(=O)CC1CC=CCC1: Diels-Alder reaction with 1,3-butadiene | -170.4 | -107.0
- C=CCC(=O)NCCN + Br = CC(Br)CC(=O)NCCN: addition of hydrogen bromide to the C=C bond | -86.6 | -39.3
- C=CCC(=O)NCN + Cl = CC(Cl)CC(=O)NCN: addition of hydrogen chloride to the C=C bond | -68.4 | -23.8
- C=CCC(=O)NCN + C = C=C + CCC(=O)NCN: exchange of groups with methane | 22.2 | 17.7
- C=CCC(=O)NCOC + O = COCNC(=O)CC(C)O: addition of water to the C=C bond | -60.2 | -9.9
- C=CCC(=O)NCOC + BrBr = COCNC(=O)CC(Br)CBr: addition of bromine to the C=C bond | -123.5 | -72.3